## Enthalpies of homolysis (calculated, isolated molecules, 298.15 K, ±2 kJ/mol)

### C=CC(CC(=O)O)SC#N

bond  radicals formed             enthalpy of homolysis (kJ/mol)
C-S   C=C[CH]CC(=O)O + N#C[S]     236
C-C   C=C[CH]SC#N + [CH2]C(=O)O   295
C-H   C=C[C](CC(=O)O)SC#N + [H]   356
C-C   [CH2]C(C=C)SC#N + O=[C]O    384
C-H   C=CC([CH]C(=O)O)SC#N + [H]  396
C-C   [CH]=C + N#CS[CH]CC(=O)O    406
C-S   C=CC([S])CC(=O)O + [C]#N    428
C-H   C=[C]C(CC(=O)O)SC#N + [H]   459
C-O   C=CC(C[C]=O)SC#N + [OH]     461
O-H   C=CC(CC([O])=O)SC#N + [H]   465
C-H   [CH]=CC(CC(=O)O)SC#N + [H]  467

### COCC=Cc1cccc(N)c1

bond  radicals formed              enthalpy of homolysis (kJ/mol)
C-O   C[O] + [CH2]C=Cc1cccc(N)c1   276
C-H   CO[CH]C=Cc1cccc(N)c1 + [H]   320
C-O   [CH3] + Nc1cccc(C=CC[O])c1   351
N-H   COCC=Cc1cccc([NH])c1 + [H]   382
C-H   [CH2]OCC=Cc1cccc(N)c1 + [H]  403
C-C   [CH2]OC + [CH]=Cc1cccc(N)c1  407
C-N   COCC=Cc1c[c]ccc1 + [NH2]     436
C-H   COCC=[C]c1cccc(N)c1 + [H]    438
C-H   COC[C]=Cc1cccc(N)c1 + [H]    457
C-H   COCC=Cc1c[c]cc(N)c1 + [H]    471
C-H   COCC=Cc1[c]c(N)ccc1 + [H]    472
C-H   COCC=Cc1[c]ccc(N)c1 + [H]    473
C-H   COCC=Cc1cc[c]c(N)c1 + [H]    475
C-C   [CH]=CCOC + Nc1c[c]ccc1      488

### O=C1C(Cc2ccccc2)CCC1C1CC1

bond  radicals formed                     enthalpy of homolysis (kJ/mol)
C-C   O=C1[CH]CCC1C1CC1 + [CH2]c1ccccc1   296
C-H   O=C1[C](C2CC2)CCC1Cc1ccccc1 + [H]   353
C-H   O=C1[C](Cc2ccccc2)CCC1C1CC1 + [H]   368
C-H   O=C1C([CH]c2ccccc2)CCC1C1CC1 + [H]  375
C-C   O=C1[CH]CCC1Cc1ccccc1 + [CH]1CC1    377
C-H   O=C1C(Cc2ccccc2)[CH]CC1C1CC1 + [H]  412
C-H   O=C1C(Cc2ccccc2)C[CH]C1C1CC1 + [H]  415
C-C   [CH2]C1CCC(C2CC2)C1=O + [c]1ccccc1  436
C-H   O=C1C(Cc2ccccc2)CCC1[C]1CC1 + [H]   443
C-H   O=C1C(Cc2ccccc2)CCC1C1[CH]C1 + [H]  457
C-H   O=C1C(Cc2[c]cccc2)CCC1C1CC1 + [H]   469
C-H   O=C1C(Cc2c[c]ccc2)CCC1C1CC1 + [H]   470
C-H   O=C1C(Cc2cc[c]cc2)CCC1C1CC1 + [H]   472